Computed conformers of CO[C@H]1C[C@H](NN)CO1 (gas phase, atoms numbered as in the SMILES, hydrogens last, ±0.4 kJ/mol)

conformer	shape	ΔE (kJ/mol)
1	C1-O2-C3-C4 -178°; C4-C5-N6-N7 73°; C5-N6-N7-H18 31°	0.0
2	C1-O2-C3-C4 180°; C4-C5-N6-N7 -66°; C5-N6-N7-H18 94°	0.3
3	C1-O2-C3-C4 179°; C4-C5-N6-N7 69°; C5-N6-N7-H18 83°	2.1
4	C1-O2-C3-C4 177°; C4-C5-N6-N7 -50°; C5-N6-N7-H18 -76°	3.4